Computed hydrolysis of the C(=O)-O bond with O by substituent (gas phase, 298.15 K, from a machine-learned potential, ±0.04 eV)

substituent	molecule	product	reaction enthalpy (eV)
trifluoromethyl	CC(COc1ccccc1)OC(=O)CC(F)(F)F	CC(O)COc1ccccc1 + O=C(O)CC(F)(F)F	0.140
dihydroxyboryl	CC(COc1ccccc1)OC(=O)CB(O)O	CC(O)COc1ccccc1 + O=C(O)CB(O)O	0.133
H	CC(=O)OC(C)COc1ccccc1	CC(=O)O + CC(O)COc1ccccc1	0.094
formyl	CC(COc1ccccc1)OC(=O)CC=O	CC(O)COc1ccccc1 + O=CCC(=O)O	0.103
bromo	CC(COc1ccccc1)OC(=O)CBr	CC(O)COc1ccccc1 + O=C(O)CBr	0.131
2-hydroxyethyl	CC(COc1ccccc1)OC(=O)CCCO	CC(O)COc1ccccc1 + O=C(O)CCCO	0.144